**Bond dissociation enthalpies, computed (gas phase, 298.15 K, some bonds left out, machine-learned potential, ±0.019 eV)**

**CCOCBr**

bond,radicals formed,bond dissociation enthalpy (eV)
C-Br,[CH2]OCC + [Br] (bromine atom),3.011
C-O,[CH2]C (ethyl radical) + [O]CBr,3.759
C-O,CC[O] + [CH2]Br,3.797
C-C,[CH3] (methyl radical) + [CH2]OCBr,3.886
C-H,C[CH]OCBr + [H] (hydrogen atom),4.195
C-H,CCO[CH]Br + [H] (hydrogen atom),4.199
C-H,[CH2]COCBr + [H] (hydrogen atom),4.460

**CCOCC(=O)OC**

bond,radicals formed,bond dissociation enthalpy (eV)
C-O,CC[O] + [CH2]C(=O)OC,3.450
C-O,[CH2]C (ethyl radical) + COC(=O)C[O],3.797
C-C,[CH2]OCC + CO[C]=O,3.810
C-H,CCO[CH]C(=O)OC + [H] (hydrogen atom),3.816
C-C,[CH3] (methyl radical) + [CH2]OCC(=O)OC,3.839
C-H,C[CH]OCC(=O)OC + [H] (hydrogen atom),4.150
C-O,CCOC[C]=O + C[O] (methoxy radical),4.303
C-H,[CH2]OC(=O)COCC + [H] (hydrogen atom),4.315
C-H,[CH2]COCC(=O)OC + [H] (hydrogen atom),4.456

**CCOCC(C)=O**

bond,radicals formed,bond dissociation enthalpy (eV)
C-O,CC[O] + [CH2]C(C)=O,3.418
C-C,[CH2]OCC + C[C]=O (acetyl radical),3.424
C-H,CCO[CH]C(C)=O + [H] (hydrogen atom),3.644
C-C,CCOC[C]=O + [CH3] (methyl radical),3.671
C-O,[CH2]C (ethyl radical) + CC(=O)C[O],3.698
C-C,[CH3] (methyl radical) + [CH2]OCC(C)=O,3.818
C-H,C[CH]OCC(C)=O + [H] (hydrogen atom),4.144
C-H,[CH2]C(=O)COCC + [H] (hydrogen atom),4.146
C-H,[CH2]COCC(C)=O + [H] (hydrogen atom),4.454

**CCOCC(N)=O**

bond,radicals formed,bond dissociation enthalpy (eV)
C-O,CC[O] + [CH2]C(N)=O,3.616
C-C,[CH2]OCC + N[C]=O,3.681
C-O,[CH2]C (ethyl radical) + NC(=O)C[O],3.725
C-C,[CH3] (methyl radical) + [CH2]OCC(N)=O,3.830
C-H,CCO[CH]C(N)=O + [H] (hydrogen atom),3.860
C-H,C[CH]OCC(N)=O + [H] (hydrogen atom),4.154
C-N,CCOC[C]=O + [NH2] (amino radical),4.377
C-H,[CH2]COCC(N)=O + [H] (hydrogen atom),4.458
N-H,CCOCC([NH])=O + [H] (hydrogen atom),5.003

**CCOCC1CC1**

bond,radicals formed,bond dissociation enthalpy (eV)
C-O,CC[O] + [CH2]C1CC1,3.601
C-O,[CH2]C (ethyl radical) + [O]CC1CC1,3.694
C-C,[CH3] (methyl radical) + [CH2]OCC1CC1,3.779
C-H,CCO[CH]C1CC1 + [H] (hydrogen atom),4.048
C-H,C[CH]OCC1CC1 + [H] (hydrogen atom),4.118
C-C,[CH2]OCC + [CH]1CC1,4.136
C-H,[CH2]COCC1CC1 + [H] (hydrogen atom),4.444
C-H,CCOC[C]1CC1 + [H] (hydrogen atom),4.642
C-H,CCOCC1[CH]C1 + [H] (hydrogen atom),4.720

**CCOCC=O**

bond,radicals formed,bond dissociation enthalpy (eV)
C-O,CC[O] + [CH2]C=O,3.336
C-C,[CH2]OCC + [CH]=O (formyl radical),3.398
C-H,CCO[CH]C=O + [H] (hydrogen atom),3.587
C-O,[CH2]C (ethyl radical) + [O]CC=O,3.740
C-C,[CH3] (methyl radical) + [CH2]OCC=O,3.811
C-H,CCOC[C]=O + [H] (hydrogen atom),3.852
C-H,C[CH]OCC=O + [H] (hydrogen atom),4.127
C-H,[CH2]COCC=O + [H] (hydrogen atom),4.455

**CCOCCN**

bond,radicals formed,bond dissociation enthalpy (eV)
C-C,[CH2]OCC + [CH2]N,3.480
C-O,[CH2]C (ethyl radical) + NCC[O],3.733
C-O,CC[O] + [CH2]CN,3.781
C-N,[CH2]COCC + [NH2] (amino radical),3.781
C-C,[CH3] (methyl radical) + [CH2]OCCN,3.794
C-H,CCOC[CH]N + [H] (hydrogen atom),3.998
C-H,C[CH]OCCN + [H] (hydrogen atom),4.123
C-H,CCO[CH]CN + [H] (hydrogen atom),4.141
N-H,CCOCC[NH] + [H] (hydrogen atom),4.362
C-H,[CH2]COCCN + [H] (hydrogen atom),4.447

**CCOCCO**

bond,radicals formed,bond dissociation enthalpy (eV)
C-C,[CH2]OCC + [CH2]O,3.689
C-O,[CH2]C (ethyl radical) + [O]CCO,3.753
C-O,CC[O] + [CH2]CO,3.801
C-C,[CH3] (methyl radical) + [CH2]OCCO,3.805
C-H,CCOC[CH]O + [H] (hydrogen atom),4.125
C-H,C[CH]OCCO + [H] (hydrogen atom),4.135
C-H,CCO[CH]CO + [H] (hydrogen atom),4.159
C-O,[CH2]COCC + [OH] (hydroxyl radical),4.175
C-H,[CH2]COCCO + [H] (hydrogen atom),4.449
O-H,CCOCC[O] + [H] (hydrogen atom),4.642